# Conformers, calculated (gas phase, atoms numbered as in the SMILES, hydrogens last, from a machine-learned potential, ±0.1 kcal/mol)

## c1cc(NC[C@H]2CN[C@H]3CCC[C@]34CCCCCC[C@H]24)ncn1

conformer,shape,ΔE (kcal/mol)
1,C2-C3-N4-C5 179°; C3-N4-C5-C6 -169°; N4-C5-C6-C7 -57°; hydrogen bond N4-H···N8 2.20 Å,0.00
2,C2-C3-N4-C5 -8°; C3-N4-C5-C6 177°; N4-C5-C6-C7 -66°,2.32
3,C2-C3-N4-C5 169°; C3-N4-C5-C6 -69°; N4-C5-C6-C7 157°,2.48
4,C2-C3-N4-C5 -176°; C3-N4-C5-C6 -136°; N4-C5-C6-C7 -67°,2.54
5,C2-C3-N4-C5 -8°; C3-N4-C5-C6 -70°; N4-C5-C6-C7 160°,2.85

## c1cc(NC[C@H]2CN[C@H]3CCC[C@@]34CCCCCC[C@H]24)ncn1

conformer,shape,ΔE (kcal/mol)
1,C2-C3-N4-C5 -172°; C3-N4-C5-C6 78°; N4-C5-C6-C7 74°,0.00
2,C2-C3-N4-C5 -11°; C3-N4-C5-C6 -120°; N4-C5-C6-C7 -66°,0.70
3,C2-C3-N4-C5 2°; C3-N4-C5-C6 -124°; N4-C5-C6-C7 -65°,0.78
4,C2-C3-N4-C5 -176°; C3-N4-C5-C6 178°; N4-C5-C6-C7 70°,1.36
5,C2-C3-N4-C5 2°; C3-N4-C5-C6 -101°; N4-C5-C6-C7 59°,1.43

## c1cc(NC[C@H]2CSC[C@H]3CCCC[C@@H]23)c2cn[nH]c2c1

conformer,shape,ΔE (kcal/mol)
1,C2-C3-N4-C5 16°; C3-N4-C5-C6 67°; N4-C5-C6-C7 71°; C5 on C6 equatorial; C11 on C10 equatorial; C14 on C15 axial; C9 on C10 axial; C6 on C15 equatorial,0.00
2,C2-C3-N4-C5 16°; C3-N4-C5-C6 170°; N4-C5-C6-C7 180°; C5 on C6 equatorial; C11 on C10 equatorial; C14 on C15 axial; C9 on C10 axial; C6 on C15 equatorial,0.08
3,C2-C3-N4-C5 -17°; C3-N4-C5-C6 -169°; N4-C5-C6-C7 74°; C5 on C6 equatorial; C11 on C10 equatorial; C14 on C15 axial; C9 on C10 axial; C6 on C15 equatorial,0.43
4,C2-C3-N4-C5 -23°; C3-N4-C5-C6 -91°; N4-C5-C6-C7 62°; C5 on C6 equatorial; C11 on C10 equatorial; C14 on C15 axial; C9 on C10 axial; C6 on C15 equatorial,0.90
5,C2-C3-N4-C5 -159°; C3-N4-C5-C6 173°; N4-C5-C6-C7 68°; C5 on C6 equatorial; C11 on C10 equatorial; C14 on C15 axial; C9 on C10 axial; C6 on C15 equatorial,1.51

## c1cc(NC[C@H]2S[C@H]3NCC[C@H]4CCC[C@]423)c[nH]1

conformer,shape,ΔE (kcal/mol)
1,C2-C3-N4-C5 -158°; C3-N4-C5-C6 67°; N4-C5-C6-S7 68°,0.00
2,C2-C3-N4-C5 166°; C3-N4-C5-C6 -180°; N4-C5-C6-S7 65°,0.14
3,C2-C3-N4-C5 172°; C3-N4-C5-C6 175°; N4-C5-C6-S7 174°,0.68
4,C2-C3-N4-C5 -54°; C3-N4-C5-C6 176°; N4-C5-C6-S7 66°,1.08
5,C2-C3-N4-C5 -170°; C3-N4-C5-C6 178°; N4-C5-C6-S7 -38°,1.84

## c1cc(NC[C@H]2S[C@H]3NCC[C@@H]4CCC[C@]423)c[nH]1

conformer,shape,ΔE (kcal/mol)
1,C2-C3-N4-C5 64°; C3-N4-C5-C6 60°; N4-C5-C6-S7 64°,0.00
2,C2-C3-N4-C5 -41°; C3-N4-C5-C6 -60°; N4-C5-C6-S7 178°,0.02
3,C2-C3-N4-C5 -22°; C3-N4-C5-C6 178°; N4-C5-C6-S7 -177°,0.30
4,C2-C3-N4-C5 -30°; C3-N4-C5-C6 -176°; N4-C5-C6-S7 69°,0.38
5,C2-C3-N4-C5 51°; C3-N4-C5-C6 -175°; N4-C5-C6-S7 -43°,0.47

## c1cc(NC[C@H]2S[C@H]3NCC[C@@H]4CCC[C@@]423)c[nH]1

conformer,shape,ΔE (kcal/mol)
1,C2-C3-N4-C5 4°; C3-N4-C5-C6 -79°; N4-C5-C6-S7 171°,0.00
2,C2-C3-N4-C5 -37°; C3-N4-C5-C6 171°; N4-C5-C6-S7 173°,0.01
3,C2-C3-N4-C5 -64°; C3-N4-C5-C6 -70°; N4-C5-C6-S7 67°,0.48
4,C2-C3-N4-C5 -62°; C3-N4-C5-C6 -77°; N4-C5-C6-S7 73°,0.82
5,C2-C3-N4-C5 168°; C3-N4-C5-C6 -177°; N4-C5-C6-S7 69°,1.97